Computed electron affinities of radicals (isolated molecules, 298.15 K, ±0.5 kcal/mol)

{"radical": "C=CCC1CC[N]1", "anion": "C=CCC1CC[N-]1", "electron_affinity_kcal_per_mol": 18.9}
{"radical": "[CH2]S(=O)(=O)OC(C)CC", "anion": "[CH2-]S(=O)(=O)OC(C)CC", "electron_affinity_kcal_per_mol": 55.7}